Calculated reaction energies (isolated molecules, 298.15 K, machine-learned potential, ±0.5 kcal/mol)

| reaction | type | ΔH (kcal/mol) | Gibbs energy of reaction (kcal/mol) |
| --- | --- | --- | --- |
| CS(=O)C=CC=N + hydrogen, [H][H] -> CS(=O)CCC=N | hydrogenation of the C=C bond | -29.0 | -20.6 |
| CS(=O)C=CC=N + hydrogen bromide, Br -> CS(=O)C(Br)CC=N | addition of hydrogen bromide to the C=C bond | -13.6 | -3.3 |
| CS(=O)C=CC=N + water, O -> CS(=O)C(O)CC=N | addition of water to the C=C bond | -10.5 | 1.2 |
| CS(=O)C=CC=N + methane, C -> C=N + CC=CS(C)=O | exchange of groups with methane | 8.9 | 7.1 |